## Bonds broken and formed, computed (gas phase, 298.15 K, bond dissociation enthalpies in kJ/mol, machine-learned potential, ±3 kJ/mol)

C#CCNC(=O)C(CN)CC(C)(C)C + O -> CC(C)(C)CO + C#CCNC(=O)CCN: ΔH 49.6 kJ/mol
  broken: C-C in C#CCNC(=O)C(CN)CC(C)(C)C 353.6, O-H in O 496.4
  formed: C-O in CC(C)(C)CO 397.2, C-H in C#CCNC(=O)CCN 403.2